Tautomers (calculated, isolated molecules, 298.15 K, ±0.3 to 0.8 kcal/mol)

{"tautomer_a": "CC(=O)BCC(C)C", "tautomer_b": "C=C(O)BCC(C)C", "delta_h_a_to_b_kcal_per_mol": 3.6, "delta_g_a_to_b_kcal_per_mol": 4.3}
{"tautomer_a": "CS(=O)(=O)C1CCN(C(F)(F)F)C(=O)C1", "tautomer_b": "CS(=O)(=O)C1C=C(O)N(C(F)(F)F)CC1", "delta_h_a_to_b_kcal_per_mol": 17.5, "delta_g_a_to_b_kcal_per_mol": 17.7}
{"tautomer_a": "CC(=O)Nc1ccc2cccc(OC(C)=O)c2c1", "tautomer_b": "CC(=O)Oc1cccc2ccc(N=C(C)O)cc12", "delta_h_a_to_b_kcal_per_mol": 9.9, "delta_g_a_to_b_kcal_per_mol": 10.2}
{"tautomer_a": "CC(=O)Nc1ccc2cccc(OC(C)=O)c2c1", "tautomer_b": "C=C(O)Nc1ccc2cccc(OC(C)=O)c2c1", "delta_h_a_to_b_kcal_per_mol": 24.1, "delta_g_a_to_b_kcal_per_mol": 24.6}
{"tautomer_a": "CC(=O)Nc1ccc2cccc(OC(C)=O)c2c1", "tautomer_b": "C=C(O)Nc1ccc2cccc(OC(=C)O)c2c1", "delta_h_a_to_b_kcal_per_mol": 49.4, "delta_g_a_to_b_kcal_per_mol": 50.4}
{"tautomer_a": "CC(=O)Nc1ccc2cccc(OC(C)=O)c2c1", "tautomer_b": "C=C(O)Oc1cccc2ccc(N=C(C)O)cc12", "delta_h_a_to_b_kcal_per_mol": 34.6, "delta_g_a_to_b_kcal_per_mol": 35.3}
{"tautomer_a": "C=COC(=O)Cc1cccs1", "tautomer_b": "C=COC(O)=Cc1cccs1", "delta_h_a_to_b_kcal_per_mol": 21.1, "delta_g_a_to_b_kcal_per_mol": 21.0}
{"tautomer_a": "ON=CC1CCCCN1", "tautomer_b": "O=NCC1CCCCN1", "delta_h_a_to_b_kcal_per_mol": 14.5, "delta_g_a_to_b_kcal_per_mol": 14.4}
{"tautomer_a": "C=CCC=NO", "tautomer_b": "C=CCCN=O", "delta_h_a_to_b_kcal_per_mol": 15.2, "delta_g_a_to_b_kcal_per_mol": 15.2}
{"tautomer_a": "O=[N+]([O-])CNc1cccc(CO)c1", "tautomer_b": "[O-][N+](O)=CNc1cccc(CO)c1", "delta_h_a_to_b_kcal_per_mol": 10.1, "delta_g_a_to_b_kcal_per_mol": 9.3}
{"tautomer_a": "C[Si](C)(C)C1CCC(=O)N1", "tautomer_b": "C[Si](C)(C)C1CC=C(O)N1", "delta_h_a_to_b_kcal_per_mol": 26.6, "delta_g_a_to_b_kcal_per_mol": 26.6}
{"tautomer_a": "C[Si](C)(C)C1CCC(=O)N1", "tautomer_b": "C[Si](C)(C)C1CCC(O)=N1", "delta_h_a_to_b_kcal_per_mol": 10.6, "delta_g_a_to_b_kcal_per_mol": 10.8}